# Reaction thermochemistry (calculated, isolated molecules, 298.15 K, from a machine-learned potential, ±0.6 kcal/mol)

reaction                                                         type                                             reaction enthalpy (kcal/mol)
C#Cc1cncnc1 + O[N+](=O)[O-] → C#Cc1cnc([N+](=O)[O-])nc1 + O      nitration of the aromatic ring with nitric acid  -23.5
C#Cc1ncc(N)cn1 + ClCl → C#Cc1ncc(N)c(Cl)n1 + Cl                  chlorination of the aromatic ring                -32.1
C=Cc1cnc(N)nc1 + O → CC(O)c1cnc(N)nc1                            addition of water to the C=C bond                -9.4
C=Cc1cnc(O)nc1 + O[N+](=O)[O-] → C=Cc1cnc(O)nc1[N+](=O)[O-] + O  nitration of the aromatic ring with nitric acid  -24.4
C=Cc1cncnc1 + O → OCCc1cncnc1                                    addition of water to the C=C bond                -7.4
C=Cc1ncc(N)cn1 + C → C=C + Cc1ncc(N)cn1                          exchange of groups with methane                  6.9
C=Cc1ncc(O)cn1 + O → OCCc1ncc(O)cn1                              addition of water to the C=C bond                -8.9
C=Cc1ncc(S)cn1 + C → C=C + Cc1ncc(S)cn1                          exchange of groups with methane                  6.6
CC(C)c1cncnc1 + ClCl → CC(C)c1cncnc1Cl + Cl                      chlorination of the aromatic ring                -31.0
CCc1cnc(S)nc1 + ClCl → Sc1ncc(CCCl)cn1 + Cl                      chlorination of a saturated carbon               -28.1
CCc1cncnc1 + C → CC + Cc1cncnc1                                  exchange of groups with methane                  2.6
COc1cnc(O)nc1 + ClCl → COc1cnc(O)nc1Cl + Cl                      chlorination of the aromatic ring                -29.4